**Computed conformers (isolated molecules, atoms numbered as in the SMILES, hydrogens last, ±0.4 kJ/mol)**

**O=[N+]([O-])/C=C/C=C/C=C/[N+](=O)[O-]**

| conformer | shape | ΔE (kJ/mol) |
| --- | --- | --- |
| 1 | O1-N2-C4-C5 -180°; C4-C5-C6-C7 180°; C6-C7-C8-C9 180°; C8-C9-N10-O11 179° | 0.0 |
| 2 | O1-N2-C4-C5 2°; C4-C5-C6-C7 -28°; C6-C7-C8-C9 179°; C8-C9-N10-O11 180° | 13.4 |
| 3 | O1-N2-C4-C5 -179°; C4-C5-C6-C7 -31°; C6-C7-C8-C9 -31°; C8-C9-N10-O11 -179° | 26.6 |
| 4 | O1-N2-C4-C5 -179°; C4-C5-C6-C7 30°; C6-C7-C8-C9 -30°; C8-C9-N10-O11 179° | 27.5 |

**O=[N+]([O-])/C=C/C=C\C=C\[N+](=O)[O-]**

| conformer | shape | ΔE (kJ/mol) |
| --- | --- | --- |
| 1 | O1-N2-C4-C5 0°; C4-C5-C6-C7 180°; C6-C7-C8-C9 -179°; C8-C9-N10-O11 -180° | 0.0 |
| 2 | O1-N2-C4-C5 178°; C4-C5-C6-C7 -41°; C6-C7-C8-C9 174°; C8-C9-N10-O11 -178° | 13.4 |
| 3 | O1-N2-C4-C5 -2°; C4-C5-C6-C7 -48°; C6-C7-C8-C9 -47°; C8-C9-N10-O11 -3° | 32.2 |

**O=[N+]([O-])\C=C/C=C/C=C/[N+](=O)[O-]**

| conformer | shape | ΔE (kJ/mol) |
| --- | --- | --- |
| 1 | O1-N2-C4-C5 -1°; C4-C5-C6-C7 -179°; C6-C7-C8-C9 -179°; C8-C9-N10-O11 180° | 0.0 |
| 2 | O1-N2-C4-C5 2°; C4-C5-C6-C7 -179°; C6-C7-C8-C9 -25°; C8-C9-N10-O11 1° | 12.5 |
| 3 | O1-N2-C4-C5 2°; C4-C5-C6-C7 -29°; C6-C7-C8-C9 179°; C8-C9-N10-O11 1° | 22.8 |

**O=[N+]([O-])\C=C/C=C/C=C\[N+](=O)[O-]**

| conformer | shape | ΔE (kJ/mol) |
| --- | --- | --- |
| 1 | O1-N2-C4-C5 0°; C4-C5-C6-C7 -180°; C6-C7-C8-C9 -180°; C8-C9-N10-O11 -180° | 0.0 |
| 2 | O1-N2-C4-C5 -4°; C4-C5-C6-C7 179°; C6-C7-C8-C9 -44°; C8-C9-N10-O11 148° | 28.8 |

**O=[N+]([O-])/C=C/C=C/C=C/c1ccccc1**

| conformer | shape | ΔE (kJ/mol) |
| --- | --- | --- |
| 1 | O1-N2-C4-C5 180°; C4-C5-C6-C7 -180°; C6-C7-C8-C9 -179°; C8-C9-C10-C11 -177° | 0.0 |
| 2 | O1-N2-C4-C5 -179°; C4-C5-C6-C7 -12°; C6-C7-C8-C9 -179°; C8-C9-C10-C11 -172° | 14.0 |
| 3 | O1-N2-C4-C5 0°; C4-C5-C6-C7 -179°; C6-C7-C8-C9 -24°; C8-C9-C10-C11 169° | 14.1 |
| 4 | O1-N2-C4-C5 -179°; C4-C5-C6-C7 -28°; C6-C7-C8-C9 -28°; C8-C9-C10-C11 -10° | 27.7 |

**O=[N+]([O-])/C=C/C=C/C=C\c1ccccc1**

| conformer | shape | ΔE (kJ/mol) |
| --- | --- | --- |
| 1 | O1-N2-C4-C5 -179°; C4-C5-C6-C7 -180°; C6-C7-C8-C9 177°; C8-C9-C10-C11 141° | 0.0 |
| 2 | O1-N2-C4-C5 0°; C4-C5-C6-C7 -19°; C6-C7-C8-C9 176°; C8-C9-C10-C11 -42° | 13.0 |
| 3 | O1-N2-C4-C5 1°; C4-C5-C6-C7 21°; C6-C7-C8-C9 175°; C8-C9-C10-C11 140° | 13.1 |
| 4 | O1-N2-C4-C5 -180°; C4-C5-C6-C7 -178°; C6-C7-C8-C9 -34°; C8-C9-C10-C11 -46° | 16.3 |